## Calculated geometry of COc1ccc([C@H]2NC(=O)[C@H]2N)cc1, C10H12N2O2 (gas phase, Å, at the energy minimum)

26
COc1ccc([C@H]2NC(=O)[C@H]2N)cc1
C -1.3995 2.1497 3.4794
O -1.8708 0.9350 2.9289
C -1.3494 0.5584 1.7327
C -1.8239 -0.6503 1.2174
C -1.3555 -1.1157 0.0034
C -0.4081 -0.3954 -0.7296
C 0.1231 -0.9608 -2.0141
N 0.7184 0.0086 -2.9341
C 2.0168 -0.3893 -2.7475
O 3.0739 0.0721 -3.0887
C 1.5479 -1.6137 -1.9234
N 2.0638 -1.8825 -0.6116
C 0.0544 0.8050 -0.2068
C -0.4068 1.2900 1.0181
H -0.3232 2.1112 3.6552
H -1.6308 2.9941 2.8280
H -1.9166 2.2695 4.4250
H -2.5584 -1.2021 1.7858
H -1.7276 -2.0551 -0.3850
H -0.6241 -1.6003 -2.4835
H 0.3395 0.8517 -3.3332
H 1.6065 -2.5175 -2.5283
H 2.0859 -1.0421 -0.0488
H 3.0086 -2.2357 -0.6736
H 0.7839 1.3860 -0.7562
H -0.0281 2.2290 1.3904

Rotational constants (GHz): 1.684, 0.350, 0.332